Bond strengths, calculated (isolated molecules, 298.15 K, some bonds left out, machine-learned potential, ±2 kJ/mol)

**O=C(O)CC(Br)CC(F)F**

bond: radicals formed; bond dissociation enthalpy (kJ/mol)
C-Br: O=C(O)C[CH]CC(F)F + [Br]; 290.2
C-C: [CH2]C(=O)O + FC(F)C[CH]Br; 354.3
C-C: O=[C]O + [CH2]C(Br)CC(F)F; 375.2
C-C: O=C(O)C[CH]Br + [CH2]C(F)F; 381.0
C-C: [CH2]C(Br)CC(=O)O + F[CH]F; 390.0
C-H: O=C(O)[CH]C(Br)CC(F)F + [H]; 396.7
C-H: O=C(O)C[C](Br)CC(F)F + [H]; 407.9
C-H: O=C(O)CC(Br)[CH]C(F)F + [H]; 420.9
C-H: O=C(O)CC(Br)C[C](F)F + [H]; 426.6
C-O: O=[C]CC(Br)CC(F)F + [OH]; 459.0
O-H: [O]C(=O)CC(Br)CC(F)F + [H]; 464.5
C-F: O=C(O)CC(Br)C[CH]F + [F]; 505.3

**O=C(O)CC(Br)c1ccco1**

C-Br: O=C(O)C[CH]c1ccco1 + [Br]; 231.5
C-C: [CH2]C(=O)O + Br[CH]c1ccco1; 300.6
C-H: O=C(O)C[C](Br)c1ccco1 + [H]; 369.8
C-C: O=[C]O + [CH2]C(Br)c1ccco1; 375.9
C-H: O=C(O)[CH]C(Br)c1ccco1 + [H]; 391.2
C-O: O=[C]CC(Br)c1ccco1 + [OH]; 457.7
C-C: O=C(O)C[CH]Br + [c]1ccco1; 461.4
O-H: [O]C(=O)CC(Br)c1ccco1 + [H]; 462.9
C-H: O=C(O)CC(Br)c1cc[c]o1 + [H]; 502.4
C-H: O=C(O)CC(Br)c1c[c]co1 + [H]; 502.8
C-H: O=C(O)CC(Br)c1[c]cco1 + [H]; 503.8

**O=CCC(Br)OC(F)(F)F**

C-Br: O=CC[CH]OC(F)(F)F + [Br]; 281.4
C-C: [CH]=O + [CH2]C(Br)OC(F)(F)F; 339.4
C-C: [CH2]C=O + FC(F)(F)O[CH]Br; 349.5
C-H: O=[C]CC(Br)OC(F)(F)F + [H]; 375.8
C-H: O=C[CH]C(Br)OC(F)(F)F + [H]; 386.4
C-O: O=CC[CH]Br + [O]C(F)(F)F; 397.1
C-H: O=CC[C](Br)OC(F)(F)F + [H]; 414.3
C-O: [O]C(Br)CC=O + F[C](F)F; 417.1
C-F: O=CCC(Br)O[C](F)F + [F]; 531.4

**O=CCC(Br)c1cccs1**

C-Br: O=CC[CH]c1cccs1 + [Br]; 225.9
C-C: [CH2]C=O + Br[CH]c1cccs1; 283.2
C-C: [CH]=O + [CH2]C(Br)c1cccs1; 336.2
C-H: O=CC[C](Br)c1cccs1 + [H]; 352.6
C-H: O=[C]CC(Br)c1cccs1 + [H]; 375.7
C-H: O=C[CH]C(Br)c1cccs1 + [H]; 378.2
C-C: O=CC[CH]Br + [c]1cccs1; 443.5
C-H: O=CCC(Br)c1[c]ccs1 + [H]; 483.2
C-H: O=CCC(Br)c1c[c]cs1 + [H]; 484.3
C-H: O=CCC(Br)c1cc[c]s1 + [H]; 491.9

**O=[N+]([O-])CC(Br)OC(F)(F)F**

C-N: O=[N+][O-] + [CH2]C(Br)OC(F)(F)F; 236.7
C-Br: O=[N+]([O-])C[CH]OC(F)(F)F + [Br]; 274.5
C-C: [CH2][N+](=O)[O-] + FC(F)(F)O[CH]Br; 370.8
C-O: O=[N+]([O-])C[CH]Br + [O]C(F)(F)F; 391.7
C-H: O=[N+]([O-])[CH]C(Br)OC(F)(F)F + [H]; 415.2
C-H: O=[N+]([O-])C[C](Br)OC(F)(F)F + [H]; 419.5
C-O: [O]C(Br)C[N+](=O)[O-] + F[C](F)F; 422.7
C-F: O=[N+]([O-])CC(Br)O[C](F)F + [F]; 531.2

**O=[N+]([O-])CC(O)Br**

C-N: O=[N+][O-] + [CH2]C(O)Br; 241.6
C-Br: O=[N+]([O-])C[CH]O + [Br]; 275.2
C-C: [CH2][N+](=O)[O-] + O[CH]Br; 365.1
C-H: O=[N+]([O-])C[C](O)Br + [H]; 402.3
C-H: O=[N+]([O-])[CH]C(O)Br + [H]; 404.6
C-O: O=[N+]([O-])C[CH]Br + [OH]; 404.8
O-H: [O]C(Br)C[N+](=O)[O-] + [H]; 456.4

**O=[N+]([O-])c1ccc(C(Br)CO)cc1**

C-Br: O=[N+]([O-])c1ccc([CH]CO)cc1 + [Br]; 249.8
C-N: O=[N+][O-] + OCC(Br)c1cc[c]cc1; 305.8
C-C: O=[N+]([O-])c1ccc([CH]Br)cc1 + [CH2]O; 315.5
C-H: O=[N+]([O-])c1ccc([C](Br)CO)cc1 + [H]; 372.6
C-O: [CH2]C(Br)c1ccc([N+](=O)[O-])cc1 + [OH]; 390.6
C-C: O=[N+]([O-])c1cc[c]cc1 + OC[CH]Br; 431.8
O-H: [O]CC(Br)c1ccc([N+](=O)[O-])cc1 + [H]; 448.5
C-H: O=[N+]([O-])c1c[c]c(C(Br)CO)cc1 + [H]; 476.3
C-H: O=[N+]([O-])c1[c]cc(C(Br)CO)cc1 + [H]; 484.4

**OC(Br)CC1CO1**

C-Br: O[CH]CC1CO1 + [Br]; 284.7
C-C: O[CH]Br + [CH2]C1CO1; 368.2
C-C: [CH2]C(O)Br + [CH]1CO1; 401.8
C-H: O[C](Br)CC1CO1 + [H]; 405.8
C-H: OC(Br)[CH]C1CO1 + [H]; 409.7
C-O: [OH] + Br[CH]CC1CO1; 412.4
C-H: OC(Br)C[C]1CO1 + [H]; 436.8
C-H: OC(Br)CC1[CH]O1 + [H]; 437.4
O-H: [O]C(Br)CC1CO1 + [H]; 448.6